**Reaction thermochemistry, calculated (isolated molecules, 298.15 K, ±0.03 eV)**

{"reaction": "Cc1ccc(C)o1 + chlorine, ClCl → Cc1ccc(CCl)o1 + hydrogen chloride, Cl", "heat_of_reaction_ev": -1.135, "delta_g_ev": -1.137}
{"reaction": "Cc1ccc(C)o1 + nitric acid, O[N+](=O)[O-] → Cc1cc([N+](=O)[O-])c(C)o1 + water, O", "heat_of_reaction_ev": -1.272, "delta_g_ev": -1.247}
{"reaction": "Cc1ccc(Cl)o1 + chlorine, ClCl → Cc1cc(Cl)c(Cl)o1 + hydrogen chloride, Cl", "heat_of_reaction_ev": -1.114, "delta_g_ev": -1.099}
{"reaction": "Cc1ccc(Cl)o1 + nitric acid, O[N+](=O)[O-] → Cc1cc([N+](=O)[O-])c(Cl)o1 + water, O", "heat_of_reaction_ev": -1.094, "delta_g_ev": -1.039}
{"reaction": "Cc1ccc(Cl)o1 + chlorine, ClCl → Cc1oc(Cl)cc1Cl + hydrogen chloride, Cl", "heat_of_reaction_ev": -1.150, "delta_g_ev": -1.138}
{"reaction": "Cc1ccc(Cl)o1 + nitric acid, O[N+](=O)[O-] → Cc1oc(Cl)cc1[N+](=O)[O-] + water, O", "heat_of_reaction_ev": -1.185, "delta_g_ev": -1.142}
{"reaction": "Cc1ccc(N(C)C)o1 + chlorine, ClCl → Cc1ccc(N(C)CCl)o1 + hydrogen chloride, Cl", "heat_of_reaction_ev": -1.433, "delta_g_ev": -1.408}
{"reaction": "Cc1ccc(N(C)C)o1 + chlorine, ClCl → CN(C)c1ccc(CCl)o1 + hydrogen chloride, Cl", "heat_of_reaction_ev": -1.168, "delta_g_ev": -1.152}
{"reaction": "Cc1ccc(N(C)C)o1 + nitric acid, O[N+](=O)[O-] → Cc1cc([N+](=O)[O-])c(N(C)C)o1 + water, O", "heat_of_reaction_ev": -1.240, "delta_g_ev": -1.179}
{"reaction": "Cc1ccc(N(C)C)o1 + nitric acid, O[N+](=O)[O-] → Cc1oc(N(C)C)cc1[N+](=O)[O-] + water, O", "heat_of_reaction_ev": -1.292, "delta_g_ev": -1.254}